**Calculated vibrations (isolated molecules, harmonic)**

**COc1c([Si](C)(C)CC(=O)O)cc(Br)nc1O, C10H14BrNO4Si**

Harmonic vibrations (cm^-1): 18, 28, 42, 73, 91, 96, 104, 120, 148, 151, 170, 177, 182, 187, 213, 216, 226, 273, 275, 286, 330, 369, 427, 440, 503, 533, 540, 578, 601, 614, 637, 646, 687, 702, 710, 728, 771, 774, 795, 820, 837, 864, 875, 882, 909, 967, 1034, 1093, 1118, 1165, 1189, 1208, 1232, 1239, 1254, 1280, 1289, 1296, 1324, 1368, 1436, 1452, 1460, 1462, 1468, 1474, 1476, 1498, 1508, 1521, 1583, 1634, 1799, 3031, 3033, 3057, 3068, 3111, 3113, 3125, 3134, 3145, 3151, 3160, 3214, 3769, 3779
Zero-point energy: 612.3 kJ/mol
Entropy at 298.15 K (vibrations below 60 cm^-1 counted as 60): 608.3 J/(mol K)
Rotational constants (GHz): 0.434, 0.218, 0.186

**COc1c[nH]c(C(=O)COC(=O)[C@H]2C[C@@]2(Cl)Oc2cn(C)nn2)c1, C14H15ClN4O5**

Harmonic vibrations (cm^-1): 17, 28, 48, 51, 63, 71, 75, 84, 91, 96, 110, 135, 155, 165, 181, 219, 226, 234, 238, 266, 284, 332, 349, 369, 374, 401, 461, 487, 496, 501, 522, 588, 608, 625, 638, 650, 660, 678, 696, 708, 721, 746, 778, 785, 787, 832, 844, 848, 910, 945, 964, 988, 994, 1002, 1036, 1054, 1063, 1068, 1070, 1080, 1090, 1101, 1125, 1156, 1158, 1170, 1185, 1185, 1218, 1234, 1266, 1272, 1291, 1318, 1324, 1337, 1369, 1381, 1404, 1414, 1441, 1454, 1474, 1479, 1495, 1499, 1500, 1501, 1506, 1518, 1530, 1561, 1602, 1630, 1715, 1782, 3010, 3059, 3070, 3073, 3153, 3155, 3156, 3160, 3183, 3213, 3265, 3273, 3276, 3300, 3441
Zero-point energy: 771.4 kJ/mol
Entropy at 298.15 K (vibrations below 60 cm^-1 counted as 60): 670.8 J/(mol K)
Rotational constants (GHz): 0.310, 0.138, 0.137

**COc1c[nH]c(C(C)(C)S)c1[C@](C)(N)NC(=O)Nc1conc1C, C15H23N5O3S**

Harmonic vibrations (cm^-1): 17, 29, 43, 50, 60, 89, 95, 104, 114, 136, 149, 153, 175, 186, 211, 218, 234, 235, 253, 266, 269, 277, 299, 310, 320, 327, 351, 356, 358, 366, 374, 381, 406, 423, 437, 451, 454, 476, 517, 528, 560, 601, 613, 636, 651, 666, 677, 691, 705, 738, 758, 773, 802, 822, 840, 874, 901, 932, 934, 949, 950, 959, 998, 1012, 1024, 1035, 1054, 1064, 1067, 1081, 1130, 1136, 1144, 1155, 1171, 1186, 1192, 1207, 1217, 1230, 1258, 1280, 1284, 1290, 1341, 1373, 1398, 1403, 1405, 1418, 1430, 1442, 1476, 1484, 1489, 1492, 1494, 1500, 1502, 1506, 1508, 1513, 1520, 1523, 1535, 1543, 1562, 1588, 1632, 1680, 1684, 1748, 2683, 3019, 3022, 3026, 3038, 3048, 3087, 3094, 3101, 3106, 3123, 3136, 3139, 3150, 3158, 3163, 3286, 3321, 3491, 3574, 3575, 3641, 3706
Zero-point energy: 1008.6 kJ/mol
Entropy at 298.15 K (vibrations below 60 cm^-1 counted as 60): 701.2 J/(mol K)
Rotational constants (GHz): 0.399, 0.109, 0.096

**COc1c[nH]c(/C=C/c2nc3c([nH]2)CCNC3)c1, C13H16N4O**

Harmonic vibrations (cm^-1): 22, 32, 46, 62, 108, 115, 141, 204, 214, 224, 231, 260, 276, 323, 329, 360, 362, 436, 443, 487, 493, 526, 542, 623, 640, 657, 668, 690, 696, 713, 726, 779, 789, 808, 844, 848, 875, 944, 965, 978, 980, 988, 1003, 1025, 1082, 1111, 1132, 1147, 1186, 1186, 1188, 1195, 1210, 1217, 1254, 1269, 1292, 1294, 1316, 1319, 1342, 1352, 1371, 1399, 1448, 1456, 1460, 1475, 1483, 1488, 1495, 1497, 1500, 1504, 1518, 1522, 1570, 1631, 1648, 1699, 3011, 3014, 3032, 3041, 3059, 3074, 3096, 3100, 3156, 3157, 3179, 3258, 3284, 3511, 3672, 3695
Zero-point energy: 742.1 kJ/mol
Entropy at 298.15 K (vibrations below 60 cm^-1 counted as 60): 538.3 J/(mol K)
Rotational constants (GHz): 2.166, 0.120, 0.114

**COc1c[nH]c(N(C(=O)O)C(=O)[C@H]2CCN[C@@]2(O)[N+](=O)[O-])c1, C11H14N4O7**

Harmonic vibrations (cm^-1): 35, 36, 49, 54, 74, 80, 82, 102, 124, 142, 168, 212, 216, 224, 250, 262, 296, 314, 330, 365, 388, 396, 413, 446, 456, 483, 527, 538, 543, 563, 594, 631, 657, 681, 700, 704, 710, 720, 774, 788, 795, 804, 840, 854, 862, 899, 929, 951, 972, 983, 1007, 1032, 1040, 1052, 1095, 1098, 1138, 1142, 1186, 1196, 1205, 1217, 1223, 1247, 1257, 1293, 1304, 1321, 1344, 1361, 1368, 1390, 1401, 1423, 1456, 1461, 1475, 1500, 1501, 1502, 1508, 1519, 1522, 1567, 1621, 1646, 1702, 1876, 3012, 3067, 3073, 3076, 3119, 3133, 3142, 3158, 3271, 3288, 3331, 3524, 3635, 3784
Zero-point energy: 722.7 kJ/mol
Entropy at 298.15 K (vibrations below 60 cm^-1 counted as 60): 612.4 J/(mol K)
Rotational constants (GHz): 0.395, 0.236, 0.184

**COc1c[nH]c(OC)c1S(C)(=O)=O, C7H11NO4S**

Harmonic vibrations (cm^-1): 47, 82, 100, 112, 140, 143, 160, 170, 197, 236, 254, 272, 299, 346, 378, 436, 442, 513, 536, 547, 570, 624, 645, 729, 752, 774, 792, 978, 982, 999, 1024, 1080, 1096, 1153, 1183, 1186, 1211, 1222, 1239, 1255, 1335, 1352, 1361, 1413, 1459, 1468, 1470, 1479, 1487, 1496, 1500, 1518, 1524, 1589, 1628, 3035, 3045, 3058, 3123, 3144, 3159, 3165, 3176, 3178, 3285, 3675
Zero-point energy: 490.6 kJ/mol
Entropy at 298.15 K (vibrations below 60 cm^-1 counted as 60): 486.7 J/(mol K)
Rotational constants (GHz): 0.886, 0.753, 0.485